## Effects of one substituent, calculated (gas phase, 298.15 K, machine-learned potential, ±0.02 eV)

### Bond dissociation enthalpy

substituent,molecule,product,bond dissociation enthalpy (eV)
hydroxymethyl,C#CCOC(=O)NCCO,C#CCOC([NH])=O + [CH2]CO,4.271
methylthio,C#CCOC(=O)NCSC,C#CCOC([NH])=O + [CH2]SC,3.901
ethyl,C#CCOC(=O)NCCC,C#CCOC([NH])=O + [CH2]CC,4.212
methyl,C#CCOC(=O)NCC,C#CCOC([NH])=O + [CH2]C,4.191
hydroxy,C#CCOC(=O)NCO,C#CCOC([NH])=O + [CH2]O,4.289
dimethylamino,C#CCOC(=O)NCN(C)C,C#CCOC([NH])=O + [CH2]N(C)C,3.971
amino,C#CCOC(=O)NCN,C#CCOC([NH])=O + [CH2]N,4.044
phenyl,C#CCOC(=O)NCc1ccccc1,C#CCOC([NH])=O + [CH2]c1ccccc1,3.659
fluoro,C#CCOC(=O)NCF,C#CCOC([NH])=O + [CH2]F,4.439
acetyl,C#CCOC(=O)NCC(C)=O,C#CCOC([NH])=O + [CH2]C(C)=O,3.984
aminomethyl,C#CCOC(=O)NCCN,C#CCOC([NH])=O + [CH2]CN,4.251
cyclopropyl,C#CCOC(=O)NCC1CC1,C#CCOC([NH])=O + [CH2]C1CC1,4.097
isopropyl,C#CCOC(=O)NCC(C)C,C#CCOC([NH])=O + [CH2]C(C)C,4.237
ethynyl,C#CCNC(=O)OCC#C,C#C[CH2] + C#CCOC([NH])=O,3.588
cyano,C#CCOC(=O)NCC#N,C#CCOC([NH])=O + [CH2]C#N,3.710
nitro,C#CCOC(=O)NC[N+](=O)[O-],C#CCOC([NH])=O + [CH2][N+](=O)[O-],4.237
tert-butyl,C#CCOC(=O)NCC(C)(C)C,C#CCOC([NH])=O + [CH2]C(C)(C)C,4.269
acetamido,C#CCOC(=O)NCNC(C)=O,C#CCOC([NH])=O + [CH2]NC(C)=O,4.105
carbamoyl,C#CCOC(=O)NCC(N)=O,C#CCOC([NH])=O + [CH2]C(N)=O,4.095
H,C#CCOC(=O)NC,C#CCOC([NH])=O + [CH3],4.141
chloro,C#CCOC(=O)NCCl,C#CCOC([NH])=O + [CH2]Cl,4.153
benzyl,C#CCOC(=O)NCCc1ccccc1,C#CCOC([NH])=O + [CH2]Cc1ccccc1,4.276
mercapto,C#CCOC(=O)NCS,C#CCOC([NH])=O + [CH2]S,3.953
bromo,C#CCOC(=O)NCBr,C#CCOC([NH])=O + [CH2]Br,4.200
carboxy,C#CCOC(=O)NCC(=O)O,C#CCOC([NH])=O + [CH2]C(=O)O,3.999
vinyl,C#CCOC(=O)NCC=C,C#CCOC([NH])=O + [CH2]C=C,3.548
trifluoromethyl,C#CCOC(=O)NCC(F)(F)F,C#CCOC([NH])=O + [CH2]C(F)(F)F,4.231
methoxy,C#CCOC(=O)NCOC,C#CCOC([NH])=O + [CH2]OC,4.226
methylsulfonyl,C#CCOC(=O)NCS(C)(=O)=O,C#CCOC([NH])=O + [CH2]S(C)(=O)=O,4.342
methoxycarbonyl,C#CCOC(=O)NCC(=O)OC,C#CCOC([NH])=O + [CH2]C(=O)OC,4.015
formyl,C#CCOC(=O)NCC=O,C#CCOC([NH])=O + [CH2]C=O,3.897
acetoxy,C#CCOC(=O)NCOC(C)=O,C#CCOC([NH])=O + [CH2]OC(C)=O,4.350

### Deprotonation enthalpy

substituent,molecule,product,deprotonation enthalpy (eV)
nitro,CC(N)C[N+](=O)[O-],CC(N)[CH-][N+](=O)[O-],15.263
acetyl,CC(=O)CC(C)N,CC(=O)[CH-]C(C)N,15.726
methoxycarbonyl,COC(=O)CC(C)N,COC(=O)[CH-]C(C)N,15.961
cyano,CC(N)CC#N,CC(N)[CH-]C#N,16.087
carbamoyl,CC(N)CC(N)=O,CC(N)[CH-]C(N)=O,16.103
methylsulfonyl,CC(N)CS(C)(=O)=O,CC(N)[CH-]S(C)(=O)=O,15.873
formyl,CC(N)CC=O,CC(N)[CH-]C=O,15.661
carboxy,CC(N)CC(=O)O,CC(N)[CH-]C(=O)O,15.837

### Proton affinity

substituent,molecule,product,proton affinity (eV)
trifluoromethyl,FC(F)(F)C1CN(Cc2ccccc2)CCO1,FC(F)(F)C1CN(Cc2ccccc2)CC[OH+]1,8.258
chloro,ClC1CN(Cc2ccccc2)CCO1,ClC1CN(Cc2ccccc2)CC[OH+]1,8.253
fluoro,FC1CN(Cc2ccccc2)CCO1,FC1CN(Cc2ccccc2)CC[OH+]1,8.212
hydroxymethyl,OCC1CN(Cc2ccccc2)CCO1,OCC1CN(Cc2ccccc2)CC[OH+]1,8.881
hydroxy,OC1CN(Cc2ccccc2)CCO1,OC1CN(Cc2ccccc2)CC[OH+]1,8.760
cyclopropyl,c1ccc(CN2CCOC(C3CC3)C2)cc1,c1ccc(CN2CC[OH+]C(C3CC3)C2)cc1,8.879
methyl,CC1CN(Cc2ccccc2)CCO1,CC1CN(Cc2ccccc2)CC[OH+]1,8.703
vinyl,C=CC1CN(Cc2ccccc2)CCO1,C=CC1CN(Cc2ccccc2)CC[OH+]1,8.760
methylthio,CSC1CN(Cc2ccccc2)CCO1,CSC1CN(Cc2ccccc2)CC[OH+]1,8.756
formyl,O=CC1CN(Cc2ccccc2)CCO1,O=CC1CN(Cc2ccccc2)CC[OH+]1,8.591
ethyl,CCC1CN(Cc2ccccc2)CCO1,CCC1CN(Cc2ccccc2)CC[OH+]1,8.729
acetyl,CC(=O)C1CN(Cc2ccccc2)CCO1,CC(=O)C1CN(Cc2ccccc2)CC[OH+]1,8.875
mercapto,SC1CN(Cc2ccccc2)CCO1,SC1CN(Cc2ccccc2)CC[OH+]1,8.610
methoxycarbonyl,COC(=O)C1CN(Cc2ccccc2)CCO1,COC(=O)C1CN(Cc2ccccc2)CC[OH+]1,8.821
isopropyl,CC(C)C1CN(Cc2ccccc2)CCO1,CC(C)C1CN(Cc2ccccc2)CC[OH+]1,8.815
bromo,BrC1CN(Cc2ccccc2)CCO1,BrC1CN(Cc2ccccc2)CC[OH+]1,8.215
nitro,O=[N+]([O-])C1CN(Cc2ccccc2)CCO1,O=[N+]([O-])C1CN(Cc2ccccc2)CC[OH+]1,8.062
cyano,N#CC1CN(Cc2ccccc2)CCO1,N#CC1CN(Cc2ccccc2)CC[OH+]1,8.056
H,c1ccc(CN2CCOCC2)cc1,c1ccc(CN2CC[OH+]CC2)cc1,8.569
ethynyl,C#CC1CN(Cc2ccccc2)CCO1,C#CC1CN(Cc2ccccc2)CC[OH+]1,8.579
methylsulfonyl,CS(=O)(=O)C1CN(Cc2ccccc2)CCO1,CS(=O)(=O)C1CN(Cc2ccccc2)CC[OH+]1,8.488
methoxy,COC1CN(Cc2ccccc2)CCO1,COC1CN(Cc2ccccc2)CC[OH+]1,8.789
tert-butyl,CC(C)(C)C1CN(Cc2ccccc2)CCO1,CC(C)(C)C1CN(Cc2ccccc2)CC[OH+]1,8.853
carboxy,O=C(O)C1CN(Cc2ccccc2)CCO1,O=C(O)C1CN(Cc2ccccc2)CC[OH+]1,8.623